**Calculated reaction energies (gas phase, 298.15 K, ±3 kJ/mol)**

| reaction | type | heat of reaction (kJ/mol) | ΔG (kJ/mol) |
| --- | --- | --- | --- |
| OCCc1ccsn1 + ClCl ⇌ OCCc1cc(Cl)sn1 + Cl | chlorination of the aromatic ring | -104 | -102 |
| CCc1cc(O)ccn1 + ClCl ⇌ CCc1nccc(O)c1Cl + Cl | chlorination of the aromatic ring | -126 | -123 |